# Geometry, calculated (gas phase, Å, at the energy minimum)

19
C6H10BrNO
C -0.9383 -0.1914 0.6401
H -1.4690 -0.5349 -1.4015
H 2.6613 2.3310 -2.3583
C -1.4889 -1.6921 2.5307
H -0.4423 0.4914 1.3220
N 0.4085 0.3525 -1.3253
Br -0.4475 -3.3308 2.8028
H 3.1562 1.7048 -0.7929
C 1.0806 1.5302 -1.1957
H -1.4251 1.1705 -0.9299
O 0.5516 2.5331 -0.7501
C -0.9384 0.2050 -0.8040
H -1.9752 -2.0023 0.4123
H 0.9339 -0.4766 -1.5356
H 2.8097 0.5785 -2.1199
C 2.5175 1.5165 -1.6533
C -1.4917 -1.3147 1.0977
H -2.4777 -1.9346 2.9059
H -1.0252 -0.9361 3.1551

Structure: CC(=O)NC/C=C/CBr

19
C6H10BrNO
H 1.5373 1.5495 -1.5138
Br -0.4479 -2.1095 1.6445
C 0.9433 0.7244 -1.1236
H -0.6997 -1.3430 -0.7056
C 1.8447 -0.4486 -0.8251
H 0.7032 1.4152 0.8703
H 0.1960 0.4720 -1.8741
H -1.0383 1.8712 2.1393
C -1.1553 1.0656 0.1190
H -2.2934 0.6523 1.8506
H -0.1895 -3.0499 -0.6223
H 2.9105 -0.2845 -0.9228
C -1.7693 1.5035 1.4229
O -1.8347 0.6395 -0.8022
N 0.1972 1.1770 0.0366
H 2.1626 -2.4181 -0.2080
H -2.4985 2.2832 1.2162
C 1.4271 -1.6564 -0.4336
C 0.0046 -2.0434 -0.2683

Structure: CC(=O)NC/C=C\CBr

22
C7H10F3NO
H 0.7291 -2.0681 -1.0034
F 3.1542 0.5476 2.6173
H 0.9014 1.3384 0.3790
C 0.5554 -0.2952 1.7372
C 0.1536 -1.2264 0.8709
H -1.5471 -1.8034 -1.5269
H 0.9053 -0.3222 -0.9285
O -1.0134 1.2474 -1.0147
C 1.2002 1.0095 1.3723
F 3.2609 2.1183 1.1464
C 2.7026 0.9322 1.4149
F 3.1856 0.0594 0.5191
C -1.5868 0.2340 -1.3800
C -2.9618 0.2716 -1.9970
H -3.3532 -0.7156 -2.2323
H -3.6352 0.7724 -1.3059
H 0.4145 -0.4844 2.7936
N -1.0148 -0.9926 -1.2730
H -0.3197 -2.1200 1.2628
H 0.9089 1.7852 2.0788
C 0.2763 -1.1532 -0.6235
H -2.9162 0.8654 -2.9072

Structure: CC(=O)NC/C=C\CC(F)(F)F

23
C7H12N2O2
O 2.2630 2.4793 -2.0423
C 0.7635 -0.2411 -1.8962
O -0.7481 0.6395 1.2739
H -0.7271 -1.9696 3.2713
H 0.5041 1.9313 0.5223
H 0.6768 -2.2580 -1.3993
H 0.0920 1.4888 -2.9408
H -1.6882 -0.3723 -0.7798
H 1.7280 -0.3842 -2.3697
H 1.9349 2.9166 0.3895
C 0.1651 -1.3031 -1.3509
N 1.1907 2.4033 -0.0465
N -1.0327 -1.5425 0.7827
H -0.6616 1.2763 -1.3451
C 1.3387 2.0866 -1.3528
H 0.4602 -0.6547 3.3493
H -1.7920 -2.1075 -1.0499
C -0.5619 -0.9121 3.0792
C -0.7834 -0.5294 1.6400
C 0.2592 1.1705 -1.9122
H -1.2296 -0.3211 3.7006
H -0.9893 -2.4834 1.1272
C -1.1623 -1.3132 -0.6505

Structure: CC(=O)NC/C=C\CC(N)=O

21
C7H11NO2
C 2.5594 0.1393 -2.8083
H -0.5406 1.7135 3.4095
C 1.1799 -0.4636 -2.7347
H 2.8419 0.5406 -3.7982
H 1.1429 -1.2448 -3.5023
H 0.1611 -1.9494 0.9496
N -0.5680 -0.1517 1.6905
C -1.5251 1.6936 2.9475
H 0.3131 0.1962 2.0224
H -1.5566 -1.6254 0.6712
H -2.2842 1.5883 3.7181
C -0.5615 -1.1841 0.6691
H -0.9216 0.1074 -1.0781
H -1.6998 2.6371 2.4347
H 0.4643 0.2986 -3.0539
H 1.5190 -1.7355 -0.9695
C 0.8348 -1.0053 -1.3874
C -0.2352 -0.6362 -0.6861
O -2.7643 0.3186 1.4344
C -1.6913 0.5693 1.9552
O 3.3318 0.1935 -1.8837

Structure: CC(=O)NC/C=C/CC=O

21
C7H11NO2
C -0.9660 -2.2525 1.3305
C 1.5458 2.9500 -0.8788
O -0.0144 2.0674 -2.4580
H 0.3872 -3.2020 -0.1272
H -1.2874 0.2724 -1.7045
C -0.1420 -1.3306 -0.8646
H 0.4807 -1.4664 -1.7406
H 2.3419 2.9720 -1.6187
H -0.8851 -1.4047 3.3700
H -2.0143 -1.9765 1.1709
H 1.9581 2.6918 0.0939
C 0.4850 1.9841 -1.3475
H -1.6104 -0.0258 0.0068
H 1.1090 3.9450 -0.8300
C -0.1934 -2.3053 0.0450
H -1.0016 -3.2336 1.8071
O 0.3442 -0.3943 2.1563
H 0.6251 0.9494 0.4238
C -0.4515 -1.2776 2.3627
C -0.8317 -0.0044 -0.7557
N 0.1207 1.0417 -0.4412

Structure: CC(=O)NC/C=C\CC=O